Geometry and vibrations, computed (gas phase, Å, at the energy minimum)

c1ccc2c(c1)CCC[C@@H]2CO[C@H]1OCCS1, C14H18O2S

Vibrational wavenumbers, cm⁻¹: 18, 22, 52, 71, 95, 131, 156, 173, 253, 258, 275, 324, 346, 380, 402, 438, 478, 485, 528, 547, 568, 597, 636, 669, 723, 736, 745, 772, 820, 836, 863, 870, 887, 890, 924, 955, 963, 986, 989, 998, 1008, 1034, 1048, 1053, 1062, 1088, 1113, 1119, 1133, 1139, 1173, 1185, 1186, 1197, 1219, 1235, 1245, 1262, 1265, 1282, 1309, 1315, 1330, 1334, 1371, 1373, 1377, 1383, 1393, 1399, 1427, 1480, 1487, 1488, 1496, 1504, 1512, 1526, 1530, 1626, 1653, 3011, 3016, 3029, 3039, 3043, 3045, 3068, 3072, 3073, 3078, 3087, 3101, 3131, 3144, 3161, 3167, 3189, 3204
Zero-point energy: 187.1 kcal/mol
Entropy at 298.15 K (vibrations below 60 cm^-1 counted as 60): 516.5 J/(mol K)
Rotational constants (GHz): 1.027, 0.202, 0.184

35
c1ccc2c(c1)CCC[C@@H]2CO[C@H]1OCCS1 C14H18O2S
C -2.0675 -1.5494 3.7700
C -1.7321 -0.2006 3.8505
C -1.3897 0.4859 2.6960
C -1.3754 -0.1460 1.4487
C -1.7195 -1.4993 1.3669
C -2.0613 -2.1831 2.5371
C -1.7748 -2.2263 0.0447
C -1.0028 -1.5158 -1.0575
C -1.3672 -0.0376 -1.0723
C -0.9520 0.6448 0.2295
C 0.5528 0.8687 0.2933
O 0.9283 1.7017 -0.8016
C 2.3072 1.8784 -0.8787
O 2.9791 0.7242 -1.2842
C 2.8931 0.6192 -2.7007
C 3.3683 1.9500 -3.2556
S 2.6344 3.1677 -2.1297
H -2.3323 -2.1002 4.6614
H -1.7387 0.3086 4.8038
H -1.1343 1.5373 2.7535
H -2.3261 -3.2311 2.4709
H -1.4129 -3.2468 0.1791
H -2.8236 -2.3083 -0.2572
H 0.0711 -1.6346 -0.8964
H -1.2280 -1.9728 -2.0214
H -0.9012 0.4784 -1.9105
H -2.4496 0.0585 -1.1911
H -1.4195 1.6317 0.2752
H 0.8213 1.3597 1.2344
H 1.0901 -0.0810 0.2424
H 2.7157 2.1571 0.0937
H 3.5292 -0.2113 -2.9945
H 1.8614 0.4240 -3.0011
H 3.0036 2.1233 -4.2648
H 4.4528 2.0250 -3.2336

O=C(Nc1cccc(C(=O)Oc2cccnn2)c1)Nc1cscn1, C15H11N5O3S

Vibrational wavenumbers, cm⁻¹: 14, 19, 24, 32, 41, 59, 80, 85, 89, 153, 166, 188, 221, 250, 261, 270, 277, 385, 390, 408, 414, 439, 476, 488, 517, 528, 540, 552, 611, 635, 651, 666, 676, 691, 700, 729, 742, 758, 761, 764, 788, 806, 822, 826, 849, 880, 882, 905, 916, 927, 947, 951, 971, 1006, 1010, 1014, 1027, 1056, 1068, 1106, 1115, 1130, 1173, 1187, 1191, 1214, 1247, 1279, 1285, 1294, 1321, 1340, 1354, 1370, 1430, 1445, 1458, 1462, 1473, 1529, 1602, 1610, 1621, 1624, 1654, 1665, 1771, 1791, 3190, 3197, 3198, 3213, 3229, 3235, 3242, 3255, 3264, 3460, 3644
Zero-point energy: 157.6 kcal/mol
Entropy at 298.15 K (vibrations below 60 cm^-1 counted as 60): 622.9 J/(mol K)
Rotational constants (GHz): 0.431, 0.080, 0.069

35
O=C(Nc1cccc(C(=O)Oc2cccnn2)c1)Nc1cscn1 C15H11N5O3S
O 0.0155 -4.4818 -1.4611
C -0.0521 -3.4365 -2.0794
N -0.0792 -2.1884 -1.5417
C -0.0525 -1.8582 -0.1812
C -0.0371 -2.7951 0.8560
C -0.0224 -2.3551 2.1757
C -0.0195 -1.0037 2.4905
C -0.0291 -0.0761 1.4497
C -0.0158 1.3846 1.6885
O -0.0390 2.2302 0.8349
O 0.0318 1.6726 3.0223
C 0.0435 3.0021 3.3841
C 1.0328 3.8696 2.9205
C 0.9769 5.1504 3.4109
C -0.0453 5.4501 4.3144
N -0.9502 4.5690 4.7182
N -0.9036 3.3223 4.2381
C -0.0472 -0.4986 0.1259
N -0.1031 -3.4869 -3.4733
C -0.2488 -2.4974 -4.4326
C -0.3879 -2.7419 -5.7747
S -0.5329 -1.2610 -6.6118
C -0.4012 -0.4218 -5.1371
N -0.2557 -1.1750 -4.0790
H -0.1258 -1.4227 -2.2046
H -0.0378 -3.8460 0.6225
H -0.0142 -3.0886 2.9691
H -0.0152 -0.6700 3.5160
H 1.7800 3.5398 2.2170
H 1.6915 5.9037 3.1152
H -0.1501 6.4375 4.7406
H -0.0577 0.2454 -0.6597
H -0.0965 -4.4381 -3.7977
H -0.4159 -3.6890 -6.2833
H -0.4364 0.6545 -5.0929